Calculated forces (±0.9 kJ/mol/Å), one bond to hydrogen stretched or pressed. Atoms in the order of the SMILES, hydrogens last

| molecule | bond | relaxed length (Å) | length (Å) | force on H, away from its neighbour (kJ/mol/Å) | energy above the relaxed shape (kJ/mol) |
| --- | --- | --- | --- | --- | --- |
| CS[C@H]1CC[C@H]1S(C)(=O)=O | C8–H21 | 1.086 | 1.195 | -262.7 | 15.8 |
| C#C/C=C\OCC(=C)c1ccc(C(F)(F)F)cc1 | C10–H26 | 1.081 | 1.189 | -269.6 | 16.1 |
| COc1ccc(NC(=O)Nc2cccs2)cc1 | C16–H28 | 1.080 | 1.297 | -403.2 | 53.2 |
| CC(=O)O[C@H](COc1ccccc1)[N+](=O)[O-] | C9–H23 | 1.080 | 1.188 | -270.5 | 16.1 |
| CO[P@](C)(=O)OC[C@H]1CO1 | C1–H13 | 1.088 | 1.002 | 357.2 | 14.1 |
| Cc1ccc([C@H](N)C(=O)NCCC#N)cc1 | C1–H18 | 1.088 | 1.415 | -435.2 | 96.4 |